## Computed electron affinities of radicals (gas phase, 298.15 K, machine-learned potential, ±0.02 eV)

radical,anion,electron affinity (eV)
[CH2]C(=O)NCCC=O,[CH2-]C(=O)NCCC=O,1.694
[CH2]C(=O)NC(C=O)Cc1ccc(C)cc1,[CH2-]C(=O)NC(C=O)Cc1ccc(C)cc1,1.907
CC(=O)N[C](C=O)Cc1ccc(C)cc1,CC(=O)N[C-](C=O)Cc1ccc(C)cc1,1.930
C[C](C=O)CCC(C)=O,CC(=O)CC[C-](C)C=O,1.972
[CH2]C(=O)NCC(C=O)CC(C)=O,[CH2-]C(=O)NCC(C=O)CC(C)=O,1.992
CC(=O)CC[C](C=O)C1CC1,CC(=O)CC[C-](C=O)C1CC1,1.992
CC(=O)[CH]CC(C=O)C1CC1,CC(=O)[CH-]CC(C=O)C1CC1,1.997
CC(=O)[CH]CCC=O,CC(=O)[CH-]CCC=O,2.030
CC(=O)CC[CH]C=O,CC(=O)CC[CH-]C=O,2.039
CC(=O)[CH]CC(C)C=O,CC(=O)[CH-]CC(C)C=O,2.048
[CH2]C(=O)CCC(C)C=O,[CH2-]C(=O)CCC(C)C=O,2.062
[CH2]C(=O)CCC(C=O)C1CC1,[CH2-]C(=O)CCC(C=O)C1CC1,2.063
[CH2]C(=O)CCCC=O,[CH2-]C(=O)CCCC=O,2.112
CC(=O)[CH]CC(C=O)c1ccc(F)cc1,CC(=O)[CH-]CC(C=O)c1ccc(F)cc1,2.215
[CH2]S(=O)C(C=O)CCC(C)=O,[CH2-]S(=O)C(C=O)CCC(C)=O,2.237
CC(=O)C[C](C=O)Cc1ccco1,CC(=O)C[C-](C=O)Cc1ccco1,2.242
[CH2]C(=O)CC(C=O)Cc1ccco1,[CH2-]C(=O)CC(C=O)Cc1ccco1,2.287
CC(=O)CC([CH]C=O)C=O,CC(=O)CC(C=O)[CH-]C=O,2.315
[CH2]C(=O)CCC(C=O)c1ccc(F)cc1,[CH2-]C(=O)CCC(C=O)c1ccc(F)cc1,2.325
CC(=O)[CH]C(C=O)Cc1ccco1,CC(=O)[CH-]C(C=O)Cc1ccco1,2.345
CC(=O)CC[C](C=O)c1ccc(F)cc1,CC(=O)CC[C-](C=O)c1ccc(F)cc1,2.381
CC(=O)[CH]CC(C=O)S(C)=O,CC(=O)[CH-]CC(C=O)S(C)=O,2.432
CC(=O)[CH]C(C=O)CC=O,CC(=O)[CH-]C(C=O)CC=O,2.448
CC(=O)NC[CH]C=O,CC(=O)NC[CH-]C=O,2.453
CC(=O)[CH]CC(C=O)c1ccc([N+](=O)[O-])cc1,CC(=O)[CH-]CC(C=O)c1ccc([N+](=O)[O-])cc1,2.462
CC(=O)C[C](C=O)CC=O,CC(=O)C[C-](C=O)CC=O,2.465
[CH2]C(=O)CC(C=O)CC=O,[CH2-]C(=O)CC(C=O)CC=O,2.466
CC(=O)C[C](C=O)CNC(C)=O,CC(=O)C[C-](C=O)CNC(C)=O,2.487
[CH2]C(=O)CCC(C=O)c1ccc([N+](=O)[O-])cc1,[CH2-]C(=O)CCC(C=O)c1ccc([N+](=O)[O-])cc1,2.518
[CH2]C(=O)CCC(C=O)S(C)=O,[CH2-]C(=O)CCC(C=O)S(C)=O,2.578
[CH2]C(=O)CC(C=O)c1ccc([N+](=O)[O-])cc1,[CH2-]C(=O)CC(C=O)c1ccc([N+](=O)[O-])cc1,2.595
CC(=O)[CH]C(C=O)CNC(C)=O,CC(=O)[CH-]C(C=O)CNC(C)=O,2.652
CC(=O)CC[C](C=O)S(C)=O,CC(=O)CC[C-](C=O)S(C)=O,2.722
[CH2]C(=O)CC(C=O)CNC(C)=O,[CH2-]C(=O)CC(C=O)CNC(C)=O,2.728
CC(=O)[CH]C(C=O)c1ccc([N+](=O)[O-])cc1,CC(=O)[CH-]C(C=O)c1ccc([N+](=O)[O-])cc1,2.735
CC(=O)CC[C](C=O)c1ccc([N+](=O)[O-])cc1,CC(=O)CC[C-](C=O)c1ccc([N+](=O)[O-])cc1,2.972
CC(=O)C[C](C=O)c1ccc([N+](=O)[O-])cc1,CC(=O)C[C-](C=O)c1ccc([N+](=O)[O-])cc1,3.081
CC(=O)CC(C=O)C[N]C(C)=O,CC(=O)CC(C=O)C[N-]C(C)=O,3.144
CC(=O)[N]C(C=O)Cc1ccc(C)cc1,CC(=O)[N-]C(C=O)Cc1ccc(C)cc1,3.186